Isomers (calculated, gas phase, 298.15 K):

C9H10ClNO2 (±1 kJ/mol):

| isomer | enthalpy above the lowest of these (kJ/mol) |
| --- | --- |
| O/N=C(/CCCl)Oc1ccccc1 | 0.4 |
| O/N=C(\CCCl)Oc1ccccc1 | 0.0 |

C7H15NOSi (±0.8 kJ/mol):

| isomer | enthalpy above the lowest of these (kJ/mol) |
| --- | --- |
| C[C@@H]1NC(=O)[C@@H]1[Si](C)(C)C | 7.3 |
| C[C@@H]1NC(=O)[C@H]1[Si](C)(C)C | 0.0 |

C11H20ClN7O3S2 (±1.4 kJ/mol):

| isomer | enthalpy above the lowest of these (kJ/mol) |
| --- | --- |
| C[C@@H](c1nsc(S(=O)(=O)[C@@H]2CNCN(C(=O)CN)C2)n1)[C@H](Cl)NN | 0.0 |
| C[C@@H](c1nsc(S(=O)(=O)[C@H]2CNCN(C(=O)CN)C2)n1)[C@H](Cl)NN | 18.6 |
| C[C@@H](c1nsc(S(=O)(=O)[C@@H]2CNCN(C(=O)CN)C2)n1)[C@@H](Cl)NN | 10.5 |
| C[C@@H](c1nsc(S(=O)(=O)[C@H]2CNCN(C(=O)CN)C2)n1)[C@@H](Cl)NN | 16.2 |

C10H19N3O2 (±1 kJ/mol):

| isomer | enthalpy above the lowest of these (kJ/mol) |
| --- | --- |
| O/N=C/[C@@]12CCC[C@H](NO)[C@@H]1CNCC2 | 2.3 |
| O/N=C/[C@@]12CCC[C@@H](NO)[C@H]1CNCC2 | 30.8 |
| O/N=C/[C@@]12CCC[C@@H](NO)[C@@H]1CNCC2 | 0.0 |
| O/N=C/[C@@]12CCC[C@H](NO)[C@H]1CNCC2 | 7.0 |

C7H8F3N3OS (±3 kJ/mol):

| isomer | enthalpy above the lowest of these (kJ/mol) |
| --- | --- |
| FC(F)(F)c1nsc(OCC2CNC2)n1 | 95.0 |
| FC(F)(F)OC[C@@H]1c2nn[nH]c2C[C@@H]1S | 65.5 |
| CN(CS)c1nccnc1OC(F)(F)F | 0.0 |
| CSc1cc(NN)cnc1OC(F)(F)F | 57.4 |

C6H10N10 (±1.1 kJ/mol):

| isomer | enthalpy above the lowest of these (kJ/mol) |
| --- | --- |
| CCN(C)c1nnc(/N=N/c2nnn[nH]2)[nH]1 | 0.0 |
| CCN(C)c1nnc(/N=N\c2nnn[nH]2)[nH]1 | 40.7 |